Enthalpies of isomers, computed (isolated molecules, 298.15 K)

C10H19NOS (±0.2 kcal/mol):

{"isomer": "OCC[C@H]1CS[C@H]2CCNC[C@H]2C1", "relative_enthalpy_kcal_per_mol": 4.5}
{"isomer": "OCC[C@H]1CS[C@@H]2CCNC[C@@H]2C1", "relative_enthalpy_kcal_per_mol": 2.6}
{"isomer": "OCC[C@H]1CS[C@H]2CCNC[C@@H]2C1", "relative_enthalpy_kcal_per_mol": 0.8}
{"isomer": "OCC[C@H]1CS[C@@H]2CCNC[C@H]2C1", "relative_enthalpy_kcal_per_mol": 0.0}

C5H11ClN2O2 (±0.5 kcal/mol):

{"isomer": "CN(C)CC[C@H](Cl)[N+](=O)[O-]", "relative_enthalpy_kcal_per_mol": 82.7}
{"isomer": "CN(C)CNC(=O)OCCl", "relative_enthalpy_kcal_per_mol": 8.5}
{"isomer": "COCNC(=O)[C@H](N)CCl", "relative_enthalpy_kcal_per_mol": 8.4}
{"isomer": "CO[C@H](N)C(=O)NCCCl", "relative_enthalpy_kcal_per_mol": 7.9}
{"isomer": "CN(C)COC(=O)NCCl", "relative_enthalpy_kcal_per_mol": 5.3}
{"isomer": "N[C@H](CCl)C(=O)NCCO", "relative_enthalpy_kcal_per_mol": 0.0}

C8H19NO3Si (±0.6 kcal/mol):

{"isomer": "C[Si](C)(C)[C@H]1CCO[C@@H]1[C@@H](O)NO", "relative_enthalpy_kcal_per_mol": 33.5}
{"isomer": "CC(=O)NCOCOC[Si](C)(C)C", "relative_enthalpy_kcal_per_mol": 0.0}